# Reaction thermochemistry, computed (isolated molecules, 298.15 K, from a machine-learned potential, ±0.03 eV)

{"reaction": "COCC#CCC(F)(F)F + ClCl → COC(Cl)C#CCC(F)(F)F + Cl", "type": "chlorination of a saturated carbon", "heat_of_reaction_ev": -1.303}
{"reaction": "COCC#CCC(F)(F)F + ClCl → COCC#CC(Cl)C(F)(F)F + Cl", "type": "chlorination of a saturated carbon", "heat_of_reaction_ev": -0.929}
{"reaction": "COCC#CCC(N)=O + C → C#CCOC + CCC(N)=O", "type": "exchange of groups with methane", "heat_of_reaction_ev": 0.313}
{"reaction": "COCC#CCC(N)=O + [H][H] → COCC=CCC(N)=O", "type": "hydrogenation of the C#C bond to C=C", "heat_of_reaction_ev": -1.773}
{"reaction": "COCC#CCC1CC1 + [H][H] → COCC=CCC1CC1", "type": "hydrogenation of the C#C bond to C=C", "heat_of_reaction_ev": -1.739}
{"reaction": "COCC#CCC1CC1 + C → CC#CCC1CC1 + COC", "type": "exchange of groups with methane", "heat_of_reaction_ev": 0.120}
{"reaction": "COCC#CCC=O + ClCl → O=CCC#CCOCCl + Cl", "type": "chlorination of a saturated carbon", "heat_of_reaction_ev": -1.421}
{"reaction": "COCC#CCC=O + NO → COCC#CCC=NO + O", "type": "oxime formation", "heat_of_reaction_ev": -0.559}
{"reaction": "COCC#CCCN + ClCl → COCC#CCC(N)Cl + Cl", "type": "chlorination of a saturated carbon", "heat_of_reaction_ev": -1.550}
{"reaction": "COCC#CCCN + [H][H] → COCC=CCCN", "type": "hydrogenation of the C#C bond to C=C", "heat_of_reaction_ev": -1.729}
{"reaction": "COCC#CCNC(C)=O + ClCl → COCC#CC(Cl)NC(C)=O + Cl", "type": "chlorination of a saturated carbon", "heat_of_reaction_ev": -1.235}
{"reaction": "COCC#CCNC(C)=O + C → CC#CCNC(C)=O + COC", "type": "exchange of groups with methane", "heat_of_reaction_ev": 0.091}
{"reaction": "CS(=O)(=O)CC#CCBr + ClCl → CS(=O)(=O)CC#CC(Cl)Br + Cl", "type": "chlorination of a saturated carbon", "heat_of_reaction_ev": -0.977}
{"reaction": "CS(=O)(=O)CC#CCBr + [H][H] → CS(=O)(=O)CC=CCBr", "type": "hydrogenation of the C#C bond to C=C", "heat_of_reaction_ev": -1.921}
{"reaction": "CS(=O)(=O)CC#CCC(F)(F)F + C → C#CCS(C)(=O)=O + CCC(F)(F)F", "type": "exchange of groups with methane", "heat_of_reaction_ev": 0.158}
{"reaction": "CS(=O)(=O)CC#CCC(F)(F)F + [H][H] → CS(=O)(=O)CC=CCC(F)(F)F", "type": "hydrogenation of the C#C bond to C=C", "heat_of_reaction_ev": -1.882}